Conformers of C=C[C@H]1S[C@H](Cl)[C@H](SC)[C@H]2CCC[C@H](N)[C@@H]21 (computed, isolated molecules, atoms numbered as in the SMILES, hydrogens last, from a machine-learned potential, ±0.1 kcal/mol):

conformer	shape	ΔE (kcal/mol)
1	C1-C2-C3-S4 108°; C5-C7-S8-C9 -91°; C13-C14-N15-H34 49°; C2 on C3 equatorial; Cl6 on C5 axial; S8 on C7 equatorial; C11 on C10 equatorial; C14 on C16 equatorial; C7 on C10 equatorial; N15 on C14 axial; C3 on C16 equatorial	0.00
2	C1-C2-C3-S4 112°; C5-C7-S8-C9 131°; C13-C14-N15-H34 -52°; C2 on C3 equatorial; Cl6 on C5 axial; S8 on C7 equatorial; C11 on C10 equatorial; C14 on C16 equatorial; C7 on C10 equatorial; N15 on C14 axial; C3 on C16 equatorial	0.61
3	C1-C2-C3-S4 -29°; C5-C7-S8-C9 46°; C13-C14-N15-H34 -59°; C2 on C3 equatorial; Cl6 on C5 axial; S8 on C7 equatorial; C11 on C10 equatorial; C14 on C16 equatorial; C7 on C10 equatorial; N15 on C14 axial; C3 on C16 equatorial	1.68
4	C1-C2-C3-S4 -81°; C5-C7-S8-C9 -90°; C13-C14-N15-H34 -50°; C2 on C3 equatorial; Cl6 on C5 axial; S8 on C7 equatorial; C11 on C10 equatorial; C14 on C16 equatorial; C7 on C10 equatorial; N15 on C14 axial; C3 on C16 equatorial	2.40
5	C1-C2-C3-S4 106°; C5-C7-S8-C9 51°; C13-C14-N15-H34 156°	5.44